Enthalpies of isomers (computed, gas phase, 298.15 K):

**C5H11FN2O (±0.008 eV)**

isomer: relative enthalpy (eV)
- C[C@@]1(NO)CNC[C@@H]1F: 0.038
- C[C@@]1(NO)CNC[C@H]1F: 0.000

**C10H15NO (±0.01 eV)**

- C=C[C@@H](C=O)N/C=C\C1CCC1: 0.079
- C=C[C@@H](C=O)N/C=C/C1CCC1: 0.000

**C6H7N3O3 (±0.02 eV)**

- CC(=O)Oc1cc(C(N)=O)n[nH]1: 1.064
- CC(=O)Nc1cc(C(=O)O)n[nH]1: 0.749
- CC(=O)Nc1cc(C(=O)O)[nH]n1: 0.725
- CC(=O)Oc1c[nH]c(C(N)=O)n1: 0.358
- CC(=O)Nc1nc(C(=O)O)c[nH]1: 0.000

**C5H12O4S (±0.02 eV)**

- COCCOCS(C)(=O)=O: 1.715
- CS(=O)(=O)COCCCO: 1.261
- COS(=O)(=O)OCC(C)C: 0.516
- CC(C)(C)COS(=O)(=O)O: 0.000

**C8H4F6O (±0.03 eV)**

- FC(F)(F)Oc1ccccc1C(F)(F)F: 0.115
- FC(F)(F)Oc1cccc(C(F)(F)F)c1: 0.021
- FC(F)(F)Oc1ccc(C(F)(F)F)cc1: 0.000

**C4H10O2Si (±0.014 eV)**

- O[C@@H](C[SiH3])[C@H]1CO1: 3.301
- OC/C=C(\O)C[SiH3]: 2.573
- C=C(C)CO[SiH2]O: 0.000